Distorted molecules, computed positions (Å) and forces (kJ/mol/Å, ±0.9). Atoms in the order of the SMILES, hydrogens last

C[Si](C)(C)/C=C/C=C/C=C\O

Energy above the relaxed shape: 47.9 kJ/mol

atom x y z Fx Fy Fz
C1 -1.774 1.481 1.679 4.6 -39.7 -141.8
Si2 -0.236 2.245 0.850 -223.9 23.1 -2.3
C3 -0.822 3.627 -0.291 -218.4 -105.8 76.3
C4 0.845 2.957 2.131 61.7 -123.6 71.5
C5 0.566 0.934 -0.110 89.8 -198.0 -154.7
C6 0.151 -0.381 -0.261 145.4 172.4 26.3
C7 0.860 -1.413 -0.983 21.6 102.9 -93.3
C8 0.401 -2.676 -1.119 -18.6 36.7 116.8
C9 1.108 -3.695 -1.814 -19.8 34.3 -5.5
C10 0.716 -4.961 -1.901 109.3 -168.8 -132.3
O11 -0.347 -5.564 -1.343 -110.7 155.5 128.1
H12 -2.326 2.204 2.239 -24.7 50.6 53.3
H13 -1.501 0.653 2.312 10.2 -23.8 41.1
H14 -2.498 1.068 0.932 62.5 32.8 35.2
H15 -1.531 3.272 -1.065 45.4 -5.5 31.8
H16 -1.381 4.407 0.244 32.1 -15.0 8.0
H17 -0.013 4.052 -0.766 173.4 109.0 -111.3
H18 1.734 3.366 1.719 83.0 47.8 -49.2
H19 0.370 3.722 2.701 -42.6 44.7 47.8
H20 1.193 2.140 2.799 -30.4 48.4 -13.6
H21 1.468 1.187 -0.720 -53.8 -13.4 51.7
H22 -0.691 -0.700 0.282 -111.6 -36.2 58.0
H23 1.746 -1.058 -1.558 -53.2 -52.4 49.4
H24 -0.492 -2.932 -0.523 28.6 12.1 -39.8
H25 2.002 -3.400 -2.323 30.8 -4.7 -25.2
H26 1.292 -5.678 -2.526 -47.0 56.6 62.5
H27 -0.800 -4.863 -0.787 56.2 -140.1 -88.9

Bond to hydrogen, length, relaxed length, force on H away from its neighbour:
C1–H12 1.068 1.092 75.0
C1–H13 1.077 1.091 45.0
C1–H14 1.119 1.090 -76.0
C3–H15 1.108 1.092 -49.5
C3–H16 1.099 1.092 -23.1
C3–H17 1.030 1.090 232.5
C4–H18 1.062 1.092 107.0
C4–H19 1.066 1.092 76.6
C4–H20 1.111 1.091 -53.3
C5–H21 1.118 1.089 -74.7
C6–H22 1.051 1.089 130.3
C7–H23 1.114 1.086 -84.5
C8–H24 1.104 1.087 -47.4
C9–H25 1.070 1.081 36.4
C10–H26 1.112 1.079 -96.0
O11–H27 1.003 0.959 -172.6

CC(=O)c1ccnc(OC(F)(F)F)n1

Energy above the relaxed shape: 30.4 kJ/mol

atom x y z Fx Fy Fz
C1 -2.018 1.136 1.285 28.9 85.5 215.2
C2 -2.086 -0.166 0.626 -53.9 -63.8 -81.8
O3 -3.094 -0.841 0.576 0.0 -9.6 12.2
C4 -0.867 -0.672 -0.086 140.4 -72.9 -10.8
C5 -0.855 -1.939 -0.729 119.2 232.7 48.1
C6 0.348 -2.285 -1.335 53.5 50.7 -4.5
N7 1.488 -1.535 -1.324 -164.5 49.7 93.0
C8 1.324 -0.388 -0.631 28.8 -9.9 -38.5
O9 2.477 0.381 -0.646 -49.8 -142.3 -19.9
C10 2.536 1.546 0.014 -134.8 104.9 -168.3
F11 2.289 1.448 1.280 -10.1 2.6 105.2
F12 1.671 2.446 -0.543 28.5 -44.9 62.3
F13 3.723 2.022 -0.194 114.9 33.2 24.4
N14 0.254 0.101 -0.007 -41.8 -99.0 -56.4
H15 -1.730 1.926 0.603 2.1 8.1 -18.8
H16 -2.982 1.379 1.798 81.2 -27.9 -57.8
H17 -1.193 1.102 2.062 -85.8 10.0 -80.6
H18 -1.737 -2.507 -0.781 -79.0 -69.9 -5.7
H19 0.398 -3.197 -1.892 22.2 -37.4 -17.1

Bond to hydrogen, length, relaxed length, force on H away from its neighbour:
C1–H15 1.083 1.090 18.3
C1–H16 1.119 1.084 -102.5
C1–H17 1.134 1.089 -118.0
C5–H18 1.050 1.079 104.4
C6–H19 1.070 1.082 41.8

C=CCNC(=O)COS(=O)(=O)O

Energy above the relaxed shape: 187.7 kJ/mol

atom x y z Fx Fy Fz
C1 3.997 -0.024 -1.288 -165.0 -180.5 123.2
C2 2.661 0.141 -1.345 55.6 -264.5 148.7
C3 1.680 -0.876 -0.688 -35.4 150.6 -132.1
N4 0.832 -0.241 0.322 557.5 166.9 88.7
C5 -0.433 -0.273 0.335 -395.3 -175.7 16.5
O6 -1.142 -1.010 -0.371 49.4 33.8 -22.1
C7 -1.030 0.587 1.378 -134.4 89.1 127.7
O8 -2.430 0.166 1.757 494.3 16.2 183.5
S9 -3.506 0.492 0.803 -876.3 882.1 -29.5
O10 -3.237 1.648 -0.097 111.0 -245.2 206.8
O11 -4.820 0.696 1.535 447.7 -117.4 -135.0
O12 -3.684 -0.695 0.016 13.5 -496.6 -314.3
H13 4.615 0.665 -1.772 105.1 65.1 -52.2
H14 4.393 -0.928 -0.742 -15.0 127.1 -66.1
H15 2.239 0.896 -1.916 -77.4 139.4 -77.9
H16 2.157 -1.710 -0.269 108.9 -88.2 75.1
H17 0.997 -1.315 -1.416 -3.6 33.5 -14.8
H18 1.352 0.399 1.011 -124.5 -138.5 -148.2
H19 -0.478 0.589 2.332 -33.4 -19.6 -43.3
H20 -1.028 1.601 0.963 -52.7 -5.3 29.3
H21 -2.810 -1.002 -0.380 -30.0 27.7 36.2

Bond to hydrogen, length, relaxed length, force on H away from its neighbour:
C1–H13 1.044 1.081 129.3
C1–H14 1.128 1.082 -139.1
C2–H15 1.036 1.083 176.0
C3–H16 1.048 1.091 149.8
C3–H17 1.091 1.087 -1.4
N4–H18 1.075 1.005 -237.8
C7–H19 1.102 1.087 -54.2
C7–H20 1.096 1.091 -16.1
O12–H21 1.007 0.996 -48.7